Bond lengths and angles of N#CC(=O)NCc1nnn(C(=O)N[C@@H]2CCS2)n1, calculated (gas phase, atoms numbered as in the SMILES, hydrogens last):

bond: length (Å)
- N1#C2: 1.156
- C2-C3: 1.476
- C3=O4: 1.211
- C3-N5: 1.346
- N5-C6: 1.446
- C6-C7: 1.487
- C7:N8: 1.358
- N8:N9: 1.299
- N9:N10: 1.329
- N10-C11: 1.456
- C11=O12: 1.197
- C11-N13: 1.346
- N13-C14: 1.430
- C14-C15: 1.533
- C15-C16: 1.536
- C16-S17: 1.834
- N10:N18: 1.326
- N18:C7: 1.319
- S17-C14: 1.844

angle: value (degrees)
- N1-C2-C3: 179.3
- C2-C3-O4: 121.7
- C2-C3-N5: 113.2
- O4-C3-N5: 125.0
- C3-N5-C6: 119.4
- N5-C6-C7: 109.4
- C6-C7-N8: 123.6
- C6-C7-N18: 123.8
- N8-C7-N18: 112.6
- C7-N8-N9: 105.8
- N8-N9-N10: 106.5
- N9-N10-C11: 123.5
- N9-N10-N18: 113.5
- C11-N10-N18: 123.0